## Vibrations, computed (isolated molecules, harmonic)

### C=C[C@@H](OC(=O)CCC(C)=O)S(C)(=O)=O, C9H14O5S

Frequencies (harmonic, cm-1): 28, 53, 59, 87, 89, 96, 114, 142, 149, 194, 198, 215, 225, 244, 292, 324, 341, 372, 400, 442, 461, 468, 520, 569, 592, 618, 648, 719, 739, 771, 846, 882, 923, 948, 962, 966, 985, 994, 1001, 1021, 1032, 1056, 1084, 1142, 1157, 1178, 1214, 1224, 1270, 1280, 1318, 1344, 1356, 1368, 1374, 1386, 1406, 1451, 1455, 1462, 1467, 1475, 1481, 1489, 1692, 1773, 1817, 3040, 3046, 3060, 3071, 3088, 3097, 3121, 3154, 3161, 3163, 3165, 3182, 3191, 3259
Zero-point energy: 600 kJ/mol
Entropy at 298.15 K (vibrations below 60 cm^-1 counted as 60): 547.3 J/(mol K)
Rotational constants (GHz): 0.744, 0.468, 0.382

### C=C[C@@H](OC(=O)CCC(C)=O)[S@@](C)=O, C9H14O4S

Frequencies (harmonic, cm-1): 29, 47, 65, 75, 85, 94, 126, 136, 163, 196, 216, 232, 248, 262, 300, 326, 355, 378, 454, 474, 501, 546, 586, 594, 630, 667, 706, 764, 777, 844, 909, 950, 952, 958, 959, 986, 1001, 1013, 1027, 1045, 1092, 1112, 1150, 1193, 1198, 1231, 1254, 1274, 1321, 1343, 1350, 1371, 1386, 1410, 1448, 1450, 1456, 1463, 1475, 1480, 1489, 1695, 1765, 1814, 3032, 3045, 3049, 3066, 3076, 3102, 3114, 3140, 3154, 3160, 3163, 3168, 3175, 3260
Zero-point energy: 584 kJ/mol
Entropy at 298.15 K (vibrations below 60 cm^-1 counted as 60): 536.0 J/(mol K)
Rotational constants (GHz): 0.748, 0.534, 0.462

### C=C[C@@H](OC(=O)CCC(C)=O)[S@](C)=O, C9H14O4S

Frequencies (harmonic, cm-1): 29, 57, 68, 87, 98, 100, 126, 148, 153, 198, 213, 220, 238, 256, 306, 335, 350, 385, 411, 463, 497, 533, 590, 610, 640, 689, 737, 771, 789, 860, 914, 943, 957, 958, 971, 988, 1002, 1015, 1030, 1055, 1084, 1094, 1159, 1166, 1213, 1224, 1250, 1284, 1320, 1338, 1359, 1375, 1386, 1405, 1453, 1454, 1461, 1470, 1476, 1482, 1490, 1691, 1774, 1814, 3037, 3043, 3051, 3081, 3086, 3100, 3120, 3150, 3158, 3158, 3159, 3167, 3170, 3258
Zero-point energy: 585 kJ/mol
Entropy at 298.15 K (vibrations below 60 cm^-1 counted as 60): 533.3 J/(mol K)
Rotational constants (GHz): 0.842, 0.516, 0.433

### C=C[C@@H](OC(=O)CCC(C)=O)c1ccc(N)cc1, C14H17NO3

Frequencies (harmonic, cm-1): 11, 29, 34, 43, 47, 79, 97, 103, 132, 146, 198, 206, 238, 278, 286, 305, 314, 339, 394, 413, 418, 464, 474, 508, 545, 569, 588, 623, 629, 650, 665, 680, 746, 777, 822, 831, 844, 847, 874, 932, 947, 949, 958, 962, 978, 1001, 1016, 1024, 1035, 1046, 1093, 1094, 1130, 1144, 1191, 1198, 1215, 1230, 1242, 1268, 1289, 1308, 1320, 1353, 1358, 1375, 1383, 1403, 1422, 1451, 1452, 1460, 1475, 1476, 1486, 1559, 1634, 1656, 1674, 1696, 1779, 1784, 3042, 3045, 3068, 3075, 3099, 3114, 3127, 3158, 3164, 3170, 3170, 3172, 3188, 3195, 3256, 3569, 3672
Zero-point energy: 753 kJ/mol
Entropy at 298.15 K (vibrations below 60 cm^-1 counted as 60): 583.8 J/(mol K)
Rotational constants (GHz): 0.723, 0.209, 0.178

### C=C[C@@H](OC(=O)CCCl)C1CCC1, C10H15ClO2

Frequencies (harmonic, cm-1): 22, 35, 54, 60, 81, 95, 111, 153, 181, 222, 302, 310, 323, 402, 442, 459, 503, 595, 630, 660, 701, 722, 785, 810, 888, 914, 928, 937, 952, 959, 965, 970, 998, 1014, 1032, 1063, 1068, 1106, 1169, 1174, 1207, 1209, 1237, 1246, 1260, 1261, 1273, 1282, 1292, 1307, 1322, 1345, 1361, 1378, 1407, 1465, 1469, 1482, 1489, 1490, 1517, 1696, 1800, 3049, 3051, 3057, 3062, 3070, 3086, 3105, 3119, 3125, 3136, 3137, 3145, 3156, 3172, 3241
Zero-point energy: 618 kJ/mol
Entropy at 298.15 K (vibrations below 60 cm^-1 counted as 60): 505.4 J/(mol K)
Rotational constants (GHz): 0.870, 0.487, 0.344

### C=C[C@@H](OC(=O)CCCl)N(C)C, C8H14ClNO2

Frequencies (harmonic, cm-1): 27, 56, 64, 86, 94, 106, 147, 206, 227, 246, 265, 288, 304, 342, 386, 445, 479, 558, 564, 602, 641, 696, 703, 862, 868, 918, 951, 952, 983, 1007, 1026, 1070, 1076, 1093, 1126, 1130, 1171, 1194, 1231, 1238, 1278, 1311, 1337, 1352, 1364, 1382, 1412, 1447, 1453, 1464, 1479, 1488, 1489, 1502, 1516, 1532, 1698, 1796, 2991, 2997, 3046, 3088, 3089, 3098, 3105, 3134, 3134, 3136, 3160, 3171, 3179, 3254
Zero-point energy: 570 kJ/mol
Entropy at 298.15 K (vibrations below 60 cm^-1 counted as 60): 492.9 J/(mol K)
Rotational constants (GHz): 1.040, 0.576, 0.504